Geometry, computed (gas phase, Å, at the energy minimum)

13
C5H5BrO2
C 0.811 -2.608 1.684
H 1.345 -2.409 2.607
C -1.087 2.334 -1.499
H -0.616 3.182 -1.010
O -0.899 1.145 -0.719
O 1.322 1.428 -0.962
C 0.381 0.812 -0.533
Br -0.901 -3.383 2.200
C 0.635 -1.403 0.907
H -2.160 2.469 -1.560
H 1.330 -3.372 1.116
C 0.494 -0.398 0.256
H -0.656 2.205 -2.488

Structure: COC(=O)C#CCBr